## Calculated conformers (gas phase, atoms numbered as in the SMILES, hydrogens last, from a machine-learned potential, ±0.4 kJ/mol)

### C#C[C@@H](O)C(=O)CS

| conformer | shape | ΔE (kJ/mol) |
| --- | --- | --- |
| 1 | C2-C3-O4-H11 110°; C2-C3-C5-O6 -116°; C3-C5-C7-S8 82°; C5-C7-S8-H14 62°; hydrogen bond O4-H···O6 2.01 Å | 0.00 |
| 2 | C2-C3-O4-H11 124°; C2-C3-C5-O6 -129°; C3-C5-C7-S8 47°; C5-C7-S8-H14 -78°; hydrogen bond O4-H···O6 1.98 Å | 2.65 |
| 3 | C2-C3-O4-H11 124°; C2-C3-C5-O6 -127°; C3-C5-C7-S8 148°; C5-C7-S8-H14 43°; hydrogen bond O4-H···O6 2.00 Å | 4.21 |
| 4 | C2-C3-O4-H11 107°; C2-C3-C5-O6 -115°; C3-C5-C7-S8 -158°; C5-C7-S8-H14 -36°; hydrogen bond O4-H···O6 2.02 Å | 4.68 |

### C#C[C@@H](O)C(=O)Cc1ccc(OC)cc1

| conformer | shape | ΔE (kJ/mol) |
| --- | --- | --- |
| 1 | C2-C3-O4-H18 118°; C2-C3-C5-O6 -123°; C3-C5-C7-C8 57°; C5-C7-C8-C9 75°; C10-C11-O12-C13 180°; hydrogen bond O4-H···O6 1.98 Å | 0.00 |
| 2 | C2-C3-O4-H18 117°; C2-C3-C5-O6 -123°; C3-C5-C7-C8 55°; C5-C7-C8-C9 -104°; C10-C11-O12-C13 1°; hydrogen bond O4-H···O6 1.98 Å | 0.02 |
| 3 | C2-C3-O4-H18 118°; C2-C3-C5-O6 -123°; C3-C5-C7-C8 59°; C5-C7-C8-C9 -102°; C10-C11-O12-C13 179°; hydrogen bond O4-H···O6 1.97 Å | 0.17 |

### C#CCC(=O)[C@@H](N)O

| conformer | shape | ΔE (kJ/mol) |
| --- | --- | --- |
| 1 | C2-C3-C4-O5 -124°; C3-C4-C6-N7 62°; C4-C6-N7-H13 72°; C4-C6-O8-H15 -10°; hydrogen bond O8-H···O5 2.02 Å | 0.00 |
| 2 | C2-C3-C4-O5 -4°; C3-C4-C6-N7 57°; C4-C6-N7-H13 72°; C4-C6-O8-H15 -3°; hydrogen bond O8-H···O5 1.99 Å | 2.02 |
| 3 | C2-C3-C4-O5 88°; C3-C4-C6-N7 43°; C4-C6-N7-H13 67°; C4-C6-O8-H15 9°; hydrogen bond O8-H···O5 2.02 Å | 4.82 |
| 4 | C2-C3-C4-O5 119°; C3-C4-C6-N7 -172°; C4-C6-N7-H13 -12°; C4-C6-O8-H15 -102°; hydrogen bond N7-H···O5 2.14 Å | 8.83 |
| 5 | C2-C3-C4-O5 9°; C3-C4-C6-N7 -158°; C4-C6-N7-H13 -23°; C4-C6-O8-H15 -96°; hydrogen bond N7-H···O5 2.16 Å | 10.42 |

### C#CCC(=O)[C@@H](O)C#C

| conformer | shape | ΔE (kJ/mol) |
| --- | --- | --- |
| 1 | C2-C3-C4-O5 140°; C3-C4-C6-O7 179°; C4-C6-O7-H14 8°; hydrogen bond O7-H···O5 2.01 Å | 0.00 |
| 2 | C2-C3-C4-O5 8°; C3-C4-C6-O7 -180°; C4-C6-O7-H14 2°; hydrogen bond O7-H···O5 1.98 Å | 4.03 |
| 3 | C2-C3-C4-O5 137°; C3-C4-C6-O7 -26°; C4-C6-O7-H14 78° | 9.36 |